Proton affinities of CC(=O)N1CCOC1 (calculated, gas phase, 298.15 K, machine-learned potential, ±0.5 kcal/mol)

ion formed: atom, proton affinity (kcal/mol)
CC(=[OH+])N1CCOC1: O, 216.0
CC(=O)N1CC[OH+]C1: O, 190.8